Computed bond dissociation enthalpies (gas phase, 298.15 K, some bonds left out, from a machine-learned potential, ±0.5 kcal/mol)

**O=C1C=CC=CC1**

bond: radicals formed; bond dissociation enthalpy (kcal/mol)
- C-H: O=C1[C]=CC=CC1 + [H]; 113.9
- C-H: O=C1C=[C]C=CC1 + [H]; 110.0
- C-H: O=C1C=C[C]=CC1 + [H]; 112.6
- C-H: O=C1C=CC=[C]C1 + [H]; 110.1
- C-H: O=C1[CH]C=CC=C1 + [H]; 69.5

**CCNS(=O)(=O)CN**

- C-C: [CH3] + [CH2]NS(=O)(=O)CN; 86.0
- C-N: [CH2]C + [NH]S(=O)(=O)CN; 88.6
- N-S: CC[NH] + NC[S](=O)=O; 72.9
- C-S: CCN[S](=O)=O + [CH2]N; 68.8
- C-N: [CH2]S(=O)(=O)NCC + [NH2]; 90.2
- C-H: [CH2]CNS(=O)(=O)CN + [H]; 102.4
- C-H: C[CH]NS(=O)(=O)CN + [H]; 95.1
- N-H: CC[N]S(=O)(=O)CN + [H]; 101.2
- C-H: CCNS(=O)(=O)[CH]N + [H]; 91.5
- N-H: CCNS(=O)(=O)C[NH] + [H]; 103.3

**O=CC1CNCOC1**

- C-C: [CH]=O + [CH]1CNCOC1; 84.7
- C-H: O=[C]C1CNCOC1 + [H]; 89.6
- C-H: O=C[C]1CNCOC1 + [H]; 90.7
- N-H: O=CC1C[N]COC1 + [H]; 100.6
- C-H: O=CC1CN[CH]OC1 + [H]; 97.3
- C-H: O=CC1[CH]OCNC1 + [H]; 95.0

**N#CN1CCN(F)CC1**

- C-N: [C]#N + FN1CC[N]CC1; 109.2
- F-N: N#CN1CC[N]CC1 + [F]; 70.8
- C-H: N#CN1[CH]CN(F)CC1 + [H]; 95.9
- C-H: N#CN1C[CH]N(F)CC1 + [H]; 97.6

**Nc1ncc(Br)cn1**

- C-N: [NH2] + Brc1cn[c]nc1; 112.1
- C-Br: Nc1nc[c]cn1 + [Br]; 83.3
- N-H: [NH]c1ncc(Br)cn1 + [H]; 103.6
- C-H: Nc1n[c]c(Br)cn1 + [H]; 107.7

**C=CCOC(=O)CCF**

- C-C: [CH]=C + [CH2]OC(=O)CCF; 99.7
- C-O: [CH2]C=C + [O]C(=O)CCF; 74.9
- C-O: C=CC[O] + O=[C]CCF; 100.8
- C-C: C=CCO[C]=O + [CH2]CF; 93.7
- C-C: [CH2]C(=O)OCC=C + [CH2]F; 87.8
- C-F: [CH2]CC(=O)OCC=C + [F]; 112.3
- C-H: [CH]=CCOC(=O)CCF + [H]; 111.3
- C-H: C=[C]COC(=O)CCF + [H]; 109.8
- C-H: C=C[CH]OC(=O)CCF + [H]; 83.6
- C-H: C=CCOC(=O)[CH]CF + [H]; 95.9
- C-H: C=CCOC(=O)C[CH]F + [H]; 100.4

**OCC1CCC(O)C1**

- C-O: [OH] + [CH2]C1CCC(O)C1; 96.4
- C-C: [CH2]O + OC1C[CH]CC1; 85.8
- C-O: OCC1C[CH]CC1 + [OH]; 95.5
- O-H: [O]CC1CCC(O)C1 + [H]; 105.3
- C-H: O[CH]C1CCC(O)C1 + [H]; 93.7
- C-H: OC[C]1CCC(O)C1 + [H]; 97.6
- C-H: OCC1[CH]CC(O)C1 + [H]; 97.4
- C-H: OCC1C[CH]C(O)C1 + [H]; 97.6
- C-H: OCC1CC[C](O)C1 + [H]; 96.2
- O-H: [O]C1CCC(CO)C1 + [H]; 105.9
- C-H: OCC1[CH]C(O)CC1 + [H]; 99.0

**NCC1CC(S)C(=O)O1**

- C-N: [NH2] + [CH2]C1CC(S)C(=O)O1; 88.2
- C-C: [CH2]N + O=C1O[CH]CC1S; 84.4
- C-S: NCC1C[CH]C(=O)O1 + [SH]; 68.2
- N-H: [NH]CC1CC(S)C(=O)O1 + [H]; 101.4
- C-H: N[CH]C1CC(S)C(=O)O1 + [H]; 92.1
- C-H: NC[C]1CC(S)C(=O)O1 + [H]; 98.0
- C-H: NCC1[CH]C(S)C(=O)O1 + [H]; 99.5
- C-H: NCC1C[C](S)C(=O)O1 + [H]; 83.7
- S-H: NCC1CC([S])C(=O)O1 + [H]; 88.7